Distorted molecules: computed positions (pm) and forces (nN, ±0.014); atoms in the order of the SMILES, hydrogens last

C=C[C@@H](NC(C)=O)O/C=C\[C@H]1CO1

Energy above the relaxed shape: 309 zJ

C1: at (-183.5, 37.4, -264.1); force (-4.962, 2.854, -5.340)
C2: at (-69.7, -20.2, -268.3); force (6.826, -4.141, 2.977)
C3: at (-0.5, -64.2, -135.0); force (1.955, -4.097, -0.124)
N4: at (140.3, -13.2, -130.9); force (-7.385, -8.492, 1.927)
C5: at (239.2, -89.8, -81.7); force (4.122, 10.118, -2.591)
C6: at (368.9, -7.7, -81.8); force (3.636, -2.505, 2.256)
O7: at (234.7, -198.9, -45.6); force (-1.240, -8.637, 2.750)
O8: at (-78.7, -29.2, -21.1); force (-1.292, 2.178, -3.087)
C9: at (-45.0, -77.2, 98.4); force (6.006, -4.917, -4.914)
C10: at (-74.8, -26.3, 209.3); force (-6.751, 7.728, 5.806)
C11: at (-173.8, 96.2, 213.8); force (3.307, -4.394, 5.195)
C12: at (-265.2, 100.4, 328.3); force (0.501, 4.461, -1.700)
O13: at (-143.6, 186.4, 324.8); force (-1.816, -1.370, -1.235)
H14: at (-238.6, 61.3, -179.0); force (-0.643, 0.286, 2.289)
H15: at (-233.6, 66.9, -360.4); force (0.880, -0.537, 1.630)
H16: at (-8.8, -53.1, -356.2); force (-1.482, 1.017, 1.101)
H17: at (13.2, -182.2, -127.0); force (-0.457, 3.724, -0.928)
H18: at (148.7, 73.8, -159.0); force (1.786, 7.857, -2.179)
H19: at (417.6, -16.0, 22.6); force (-1.437, 0.167, -2.412)
H20: at (444.6, -57.2, -149.1); force (-1.407, 0.787, 0.832)
H21: at (363.5, 96.9, -105.7); force (-0.567, 0.530, -0.361)
H22: at (31.8, -153.9, 99.3); force (-0.389, -0.739, -0.649)
H23: at (-51.9, -62.9, 306.8); force (0.727, -0.656, 0.214)
H24: at (-203.4, 140.0, 125.3); force (-0.653, 1.484, -2.828)
H25: at (-267.5, 36.1, 409.5); force (0.512, -2.549, 1.643)
H26: at (-356.4, 159.4, 319.9); force (0.227, -0.154, -0.270)

Cc1ccc(CP)cc1

Energy above the relaxed shape: 147 zJ

C1: at (98.1, 310.9, 40.6); force (0.410, -3.503, -1.185)
C2: at (52.9, 159.0, 10.9); force (4.170, 5.842, 2.349)
C3: at (135.4, 61.8, 67.1); force (-3.596, -4.140, -2.130)
C4: at (99.0, -72.6, 40.3); force (0.905, 1.328, 2.202)
C5: at (-14.3, -100.2, -37.4); force (2.794, -6.063, 0.159)
C6: at (-51.5, -244.3, -67.5); force (2.391, -2.028, -0.511)
P7: at (-174.6, -314.7, 50.0); force (1.608, -0.466, 2.810)
C8: at (-85.8, -6.7, -95.2); force (-2.475, 8.280, -1.830)
C9: at (-52.1, 132.5, -68.1); force (-2.089, -4.477, -1.428)
H10: at (11.6, 372.5, 43.7); force (-1.049, 1.068, -0.276)
H11: at (145.8, 316.6, 138.9); force (0.100, -0.102, -0.464)
H12: at (168.8, 344.9, -39.1); force (-0.954, -0.322, 1.151)
H13: at (212.1, 87.7, 132.8); force (1.906, 0.421, 1.224)
H14: at (147.9, -156.6, 92.6); force (-0.112, 0.890, -0.834)
H15: at (-97.5, -259.8, -167.4); force (0.449, 0.775, 0.751)
H16: at (42.6, -314.7, -70.8); force (-2.753, 2.071, 0.525)
H17: at (-104.4, -271.9, 178.9); force (-1.425, -0.711, -2.427)
H18: at (-264.7, -207.8, 51.7); force (-0.124, 0.563, -0.041)
H19: at (-169.9, -24.7, -162.6); force (0.460, -0.375, 0.534)
H20: at (-112.0, 210.1, -108.5); force (-0.619, 0.950, -0.577)